## Torsional profiles (computed, isolated molecules, the rest relaxed at each angle, atoms numbered as in the SMILES, hydrogens last, from a machine-learned potential, ±0.1 kcal/mol)

### C=C(C)S

C1-C2-S4-H10 angle (degrees): torsional energy (kcal/mol)
-120: 0.9
-60: 2.3
0: 0.0
60: 2.3
120: 0.9
180: 0.1

### CCOC(C)=N

C1-C2-O3-C4 angle (degrees): torsional energy (kcal/mol)
-120: 1.7
-60: 1.9
0: 9.6
60: 1.9
120: 1.7
180: 0.0

### C=C(N)/C=C/Cl

C1-C2-C4-C5 angle (degrees): torsional energy (kcal/mol)
-120: 3.8
-60: 2.4
0: 3.5
60: 2.4
120: 3.8
180: 0.2